Reaction thermochemistry (calculated, isolated molecules, 298.15 K, ±0.03 eV)

{"reaction": "NCCOCc1ccccc1 + C → COCCN + Cc1ccccc1", "type": "exchange of groups with methane", "reaction_enthalpy_ev": 0.193, "gibbs_energy_of_reaction_ev": 0.062}
{"reaction": "CC(S)CCN(C)C + C → CC + CN(C)CCCS", "type": "exchange of groups with methane", "reaction_enthalpy_ev": 0.186, "gibbs_energy_of_reaction_ev": 0.156}
{"reaction": "COc1cnccc1Cl + O[N+](=O)[O-] → COc1cnc([N+](=O)[O-])cc1Cl + O", "type": "nitration of the aromatic ring with nitric acid", "reaction_enthalpy_ev": -1.231, "gibbs_energy_of_reaction_ev": -1.173}